## Computed tautomers (gas phase, 298.15 K, machine-learned potential, ±0.6 kcal/mol)

| tautomer A | tautomer B | ΔH (A to B) (kcal/mol) | ΔG (A to B) (kcal/mol) |
| --- | --- | --- | --- |
| CC(C)(C)COC(=O)NC=C(O)O | CC(C)(C)COC(=O)NCC(=O)O | -20.4 | -21.0 |
| CC(C)(C)COC(O)=NC=C(O)O | CC(C)(C)COC(=O)NCC(=O)O | -38.9 | -38.6 |
| CC(C)(C)COC(O)=NCC(=O)O | CC(C)(C)COC(=O)NCC(=O)O | -18.9 | -19.5 |
| CC(C)(C)COC(O)=NCC(F)(F)F | CC(C)(C)COC(=O)NCC(F)(F)F | -17.9 | -17.6 |
| CC(C)(C)COC(O)=NCCN | CC(C)(C)COC(=O)NCCN | -20.4 | -21.8 |
| CC(C)(C)COC(O)=NCCO | CC(C)(C)COC(=O)NCCO | -18.6 | -18.2 |